## Geometry, computed (gas phase, Å, at the energy minimum)

39
C12H22ClFN2O
C -1.72 0.09 -0.00
C -0.25 0.04 0.43
H -4.00 1.04 -0.78
N 2.61 0.55 -2.56
H 1.80 -2.26 -0.97
C 1.16 0.41 -2.62
H 1.14 -0.97 3.38
H 0.20 2.11 0.25
C -2.38 1.45 0.22
C -0.09 0.16 1.98
C 0.82 -1.03 -2.29
H 2.04 -2.30 1.21
H -2.20 1.81 1.23
H -1.46 -1.44 2.55
O -3.79 1.37 0.10
H -0.26 -1.21 -2.38
H -2.18 0.16 2.62
C 0.39 -1.37 0.12
H 0.06 1.20 2.26
C 0.38 1.39 -1.75
H -0.67 1.36 -2.03
H -1.98 2.20 -0.47
H 0.86 0.59 -3.66
H 2.92 0.29 -1.63
H -1.04 -0.33 3.85
H 0.43 -2.62 1.84
C 1.07 -1.86 1.40
H -1.81 -0.17 -1.06
H 0.73 2.40 -1.99
C -1.27 -0.40 2.79
C 1.14 -0.67 2.34
H -2.30 -0.66 0.53
H 1.59 1.10 0.01
C 0.54 1.20 -0.24
Cl 2.69 0.23 2.15
N 1.31 -1.38 -0.96
H 2.88 1.51 -2.71
F -0.67 -2.28 -0.15
H 1.31 -1.68 -3.01
SMILES: C[C@H]1[C@H](Cl)C[C@]2(F)NC[C@H](N)CC[C@]12CCO